Electron affinities of radicals, calculated (gas phase, 298.15 K, ±2 kJ/mol)

radical	anion	electron affinity (kJ/mol)
[CH2]C(=O)OC1CCCCC1C=C	C=CC1CCCCC1OC([CH2-])=O	178
C=CC1CCCC[C]1S(C)(=O)=O	C=CC1CCCC[C-]1S(C)(=O)=O	182
[CH2]S(=O)(=O)C1CCCCC1C=C	C=CC1CCCCC1S([CH2-])(=O)=O	216